Bond strengths (calculated, gas phase, 298.15 K, machine-learned potential, ±2 kJ/mol)

CC(=O)CC(O)CC(C)C:

bond  radicals formed                                bond dissociation enthalpy (kJ/mol)
O-H   CC(=O)CC([O])CC(C)C + hydrogen atom ([H])      452
C-H   [CH2]C(C)CC(O)CC(C)=O + hydrogen atom ([H])    426
C-H   CC(=O)CC(O)[CH]C(C)C + hydrogen atom ([H])     420
C-H   C[C](C)CC(O)CC(C)=O + hydrogen atom ([H])      410
C-O   CC(=O)C[CH]CC(C)C + hydroxyl radical ([OH])    410
C-H   [CH2]C(=O)CC(O)CC(C)C + hydrogen atom ([H])    407
C-H   CC(=O)[CH]C(O)CC(C)C + hydrogen atom ([H])     394
C-H   CC(=O)C[C](O)CC(C)C + hydrogen atom ([H])      390
C-C   [CH2]C(O)CC(C)=O + isopropyl radical (C[CH]C)  371
C-C   C[CH]CC(O)CC(C)=O + methyl radical ([CH3])     370
C-C   acetyl radical (C[C]=O) + [CH2]C(O)CC(C)C      363
C-C   CC(=O)C[CH]O + [CH2]C(C)C                      361
C-C   methyl radical ([CH3]) + CC(C)CC(O)C[C]=O      359
C-C   [CH2]C(C)=O + CC(C)C[CH]O                      350

CC(=O)CC(O)CC1CC1:

bond  radicals formed                              bond dissociation enthalpy (kJ/mol)
C-H   CC(=O)CC(O)CC1[CH]C1 + hydrogen atom ([H])   455
O-H   CC(=O)CC([O])CC1CC1 + hydrogen atom ([H])    451
C-H   CC(=O)CC(O)C[C]1CC1 + hydrogen atom ([H])    443
C-C   [CH2]C(O)CC(C)=O + [CH]1CC1                  417
C-H   CC(=O)CC(O)[CH]C1CC1 + hydrogen atom ([H])   412
C-O   CC(=O)C[CH]CC1CC1 + hydroxyl radical ([OH])  409
C-H   [CH2]C(=O)CC(O)CC1CC1 + hydrogen atom ([H])  403
C-H   CC(=O)[CH]C(O)CC1CC1 + hydrogen atom ([H])   394
C-H   CC(=O)C[C](O)CC1CC1 + hydrogen atom ([H])    392
C-C   acetyl radical (C[C]=O) + [CH2]C(O)CC1CC1    362
C-C   methyl radical ([CH3]) + O=[C]CC(O)CC1CC1    358
C-C   CC(=O)C[CH]O + [CH2]C1CC1                    350
C-C   [CH2]C(C)=O + O[CH]CC1CC1                    347

CC(=O)CC(O)CNC(C)=O:

bond  radicals formed                                bond dissociation enthalpy (kJ/mol)
O-H   CC(=O)CC([O])CNC(C)=O + hydrogen atom ([H])    457
N-H   CC(=O)CC(O)C[N]C(C)=O + hydrogen atom ([H])    449
C-N   [CH2]C(O)CC(C)=O + CC([NH])=O                  413
C-N   CC(=O)CC(O)C[NH] + acetyl radical (C[C]=O)     411
C-H   [CH2]C(=O)NCC(O)CC(C)=O + hydrogen atom ([H])  410
C-O   CC(=O)C[CH]CNC(C)=O + hydroxyl radical ([OH])  408
C-H   [CH2]C(=O)CC(O)CNC(C)=O + hydrogen atom ([H])  402
C-H   CC(=O)[CH]C(O)CNC(C)=O + hydrogen atom ([H])   392
C-H   CC(=O)CC(O)[CH]NC(C)=O + hydrogen atom ([H])   392
C-H   CC(=O)C[C](O)CNC(C)=O + hydrogen atom ([H])    380
C-C   CC(=O)CC(O)CN[C]=O + methyl radical ([CH3])    372
C-C   acetyl radical (C[C]=O) + [CH2]C(O)CNC(C)=O    363
C-C   methyl radical ([CH3]) + CC(=O)NCC(O)C[C]=O    358
C-C   CC(=O)C[CH]O + [CH2]NC(C)=O                    345
C-C   [CH2]C(C)=O + CC(=O)NC[CH]O                    339